# Geometry, computed (gas phase, Å, at the energy minimum)

34
C15H16N2O
O -1.637 -2.917 -0.656
H -1.412 2.823 -2.780
H 0.527 0.648 4.400
H 2.834 -0.490 -0.447
C -2.026 -1.781 -0.854
C -0.773 0.959 -1.911
C 0.271 -1.302 3.534
C -0.633 2.318 -2.223
C 0.489 3.010 -1.803
C 1.481 2.376 -1.051
H 1.440 -2.238 0.497
N -1.950 0.282 -2.253
H 2.342 2.933 -0.708
C 1.690 -0.281 1.346
C 0.723 0.015 3.545
H -2.505 -1.295 1.050
H 3.142 1.006 0.427
C -1.950 -1.165 -2.248
C 1.351 1.030 -0.740
C 1.245 -1.601 1.351
C 0.534 -2.110 2.434
H 0.589 4.058 -2.049
C 0.235 0.324 -1.193
C 2.359 0.308 0.128
H -1.068 -1.598 -2.727
H -0.276 -1.695 4.380
H 0.184 -3.132 2.410
C 1.423 0.520 2.457
H -2.698 -0.017 -0.108
H 0.149 -0.721 -0.935
H 1.760 1.550 2.462
H -2.828 -1.510 -2.792
H -2.428 0.688 -3.039
N -2.582 -0.994 0.094

Structure: NC(=O)CNc1cccc(Cc2ccccc2)c1

22
C8H10N2O2
H -1.781 -1.606 -0.983
H -1.130 -2.802 -2.073
O 3.024 -0.560 1.141
C 1.763 -0.067 1.301
N -1.332 0.598 -0.616
H 2.098 0.256 3.387
H -2.039 1.298 -0.462
N -1.293 -1.844 -1.827
H -1.781 1.337 1.873
C -0.785 0.947 1.711
H 0.062 1.099 -2.146
H 1.204 -0.300 -0.752
H -1.626 0.958 -2.631
C 0.112 0.847 2.763
C 1.392 0.340 2.574
C -0.606 -0.883 -2.481
C 0.880 0.027 0.227
C -0.403 0.536 0.430
H -0.190 1.171 3.749
C -0.860 0.536 -1.982
H 3.154 -0.797 0.221
O 0.135 -1.091 -3.423

Structure: NC(=O)CNc1cccc(O)c1

22
C8H10N2OS
S 3.603 0.334 0.206
C 1.883 0.087 2.280
H 2.755 0.234 2.900
H -1.462 -0.448 2.522
N -1.454 1.490 -2.023
C -0.376 -0.303 0.672
H -2.325 -1.311 -1.820
C 0.876 -0.111 0.088
H -1.747 1.601 -1.069
N -1.526 -0.457 -0.112
C 0.631 -0.108 2.853
C -1.383 -0.874 -1.491
C -1.077 0.267 -2.455
H -2.266 -0.928 0.379
C 1.999 0.085 0.893
H 0.533 -0.113 3.929
H 0.988 -0.109 -0.988
O -0.568 0.049 -3.538
H 3.236 0.251 -1.076
C -0.493 -0.300 2.066
H -0.602 -1.625 -1.632
H -1.224 2.289 -2.584

Structure: NC(=O)CNc1cccc(S)c1

23
C8H9N3O3
O 3.460 -2.177 1.278
N -0.487 -0.726 -1.316
C 1.727 -0.685 1.602
C -0.592 0.530 0.776
C 1.201 -1.028 0.371
H 1.593 0.480 3.394
N 2.969 -1.347 2.030
H 1.709 -1.759 -0.240
H -0.517 1.583 2.635
N -0.973 1.665 -2.542
C -2.076 1.042 -2.076
C 0.020 -0.414 -0.055
H -0.081 1.209 -2.480
C -0.029 0.851 2.008
H -1.503 1.023 0.469
H -1.044 2.621 -2.834
H -2.546 -0.582 -0.799
H -2.181 -1.031 -2.461
H -0.185 -1.623 -1.654
C -1.862 -0.402 -1.631
O 3.435 -1.027 3.112
O -3.180 1.547 -2.030
C 1.141 0.248 2.444

Structure: NC(=O)CNc1cccc([N+](=O)[O-])c1

21
C8H9ClN2O
N 0.445 2.471 -2.874
H 1.257 1.319 0.796
H 0.652 0.135 2.754
H -1.107 -2.274 0.664
H -0.141 -2.671 2.536
C 0.640 0.607 0.263
H 0.265 -1.756 4.007
H -0.465 2.156 -3.151
H -0.539 0.050 -2.873
C -0.188 -1.706 3.025
C -0.659 -1.417 0.182
C 0.120 -0.515 0.907
C 0.976 2.071 -1.683
H 0.750 3.367 -3.210
C -0.885 -1.202 -1.173
N 0.428 -0.710 2.257
C 0.389 0.831 -1.084
O 1.887 2.676 -1.148
H -1.478 -1.916 -1.727
Cl -1.977 -1.433 3.345
C -0.371 -0.084 -1.815

Structure: NC(=O)c1cccc(NCCl)c1

21
C8H9FN2O
H -1.068 -1.616 1.759
C -1.676 -0.871 -0.152
H 2.037 -1.285 3.651
C -0.798 -0.996 0.917
C 0.690 0.565 -0.151
C -0.194 0.690 -1.214
C 0.404 -0.285 0.917
H -0.924 0.609 -3.706
H -2.104 0.080 -2.021
C 1.125 -1.219 3.065
H 1.945 0.380 2.073
N 1.348 -0.417 1.939
N -0.458 1.472 -3.498
H 0.786 -2.209 2.768
H -2.610 -1.415 -0.133
H -0.109 2.012 -4.269
H 1.607 1.139 -0.173
F 0.135 -0.709 3.919
O 1.048 2.486 -2.155
C -1.386 -0.035 -1.222
C 0.202 1.626 -2.314

Structure: NC(=O)c1cccc(NCF)c1